Calculated positions (Å) and forces (eV/Å, ±0.009), one bond to hydrogen stretched or pressed. Atoms in the order of the SMILES, hydrogens last

molecule                      bond    relaxed length (Å)  length (Å)  force on H, away from its neighbour (eV/Å)  energy above the relaxed shape (eV)
C=C(C)/C=C\[C@@H]1C[C@H]1C=O  C6–H18  1.076               1.291       -4.342                                      0.567

**C=C(C)/C=C\[C@@H]1C[C@H]1C=O**

atom x y z Fx Fy Fz
C1 0.184 3.114 -1.688 0.003 -0.052 -0.023
C2 0.069 1.870 -1.194 -0.006 0.029 0.019
C3 0.340 0.682 -2.071 0.014 0.043 -0.076
C4 -0.320 1.724 0.211 0.007 -0.020 -0.018
C5 -0.511 0.628 0.966 0.030 -0.012 -0.139
C6 -0.397 -0.798 0.624 0.756 -1.073 -3.607
C7 -1.197 -1.789 1.398 0.001 0.009 -0.119
C8 0.287 -1.707 1.652 0.035 0.009 -0.123
C9 1.134 -2.782 1.102 0.017 -0.033 -0.004
O10 0.865 -3.398 0.094 0.009 -0.017 0.014
H11 0.470 3.283 -2.717 0.000 0.006 0.015
H12 -0.008 3.981 -1.072 -0.003 0.013 0.009
H13 1.142 0.065 -1.668 0.003 0.027 -0.023
H14 0.631 1.013 -3.066 0.006 0.017 -0.014
H15 -0.545 0.052 -2.168 0.015 0.037 -0.024
H16 -0.476 2.670 0.715 -0.001 0.015 0.008
H17 -0.796 0.808 2.000 0.000 -0.034 -0.013
H18 -0.138 -1.141 -0.593 -0.874 1.033 4.128
H19 -1.844 -1.415 2.177 -0.013 0.011 -0.007
H20 -1.530 -2.671 0.873 -0.005 -0.022 0.011
H21 0.625 -1.242 2.567 0.011 0.006 -0.009
H22 2.060 -3.004 1.659 -0.006 0.007 -0.002